Computed bond dissociation enthalpies (isolated molecules, 298.15 K, some bonds left out, ±0.02 eV):

**CSCNC(=O)C(N)C#N**

bond: radicals formed | bond dissociation enthalpy (eV)
N-H: CSC[N]C(=O)C(N)C#N + [H] | 4.704
N-H: CSCNC(=O)C([NH])C#N + [H] | 4.449
C-N: CSC[NH] + N#CC(N)[C]=O | 4.360
C-C: CSCNC(=O)[CH]N + [C]#N | 4.268
C-H: [CH2]SCNC(=O)C(N)C#N + [H] | 4.098
C-N: [CH2]SC + N#CC(N)C([NH])=O | 3.990
C-H: CS[CH]NC(=O)C(N)C#N + [H] | 3.969
C-H: CSCNC(=O)[C](N)C#N + [H] | 3.536
C-N: CSCNC(=O)[CH]C#N + [NH2] | 3.275
C-S: [CH3] + N#CC(N)C(=O)NC[S] | 3.271
C-C: CSCN[C]=O + N#C[CH]N | 3.036
C-S: C[S] + [CH2]NC(=O)C(N)C#N | 2.923

**CSCNC(=O)C(N)C(=O)O**

C-O: CSCNC(=O)C(N)[C]=O + [OH] | 4.946
N-H: CSC[N]C(=O)C(N)C(=O)O + [H] | 4.859
C-N: CSC[NH] + NC([C]=O)C(=O)O | 4.508
N-H: CSCNC(=O)C([NH])C(=O)O + [H] | 4.402
C-H: [CH2]SCNC(=O)C(N)C(=O)O + [H] | 4.099
C-N: [CH2]SC + [NH]C(=O)C(N)C(=O)O | 4.003
C-H: CS[CH]NC(=O)C(N)C(=O)O + [H] | 3.947
C-N: CSCNC(=O)[CH]C(=O)O + [NH2] | 3.609
C-H: CSCNC(=O)[C](N)C(=O)O + [H] | 3.451
C-C: CSCNC(=O)[CH]N + O=[C]O | 3.385
C-S: [CH3] + NC(C(=O)O)C(=O)NC[S] | 3.272
C-C: CSCN[C]=O + N[CH]C(=O)O | 3.137
C-S: C[S] + [CH2]NC(=O)C(N)C(=O)O | 2.904

**CSCNC(=O)C(N)C(C)C**

N-H: CSC[N]C(=O)C(N)C(C)C + [H] | 4.713
C-H: [CH2]C(C)C(N)C(=O)NCSC + [H] | 4.377
N-H: CSCNC(=O)C([NH])C(C)C + [H] | 4.351
C-N: CSC[NH] + CC(C)C(N)[C]=O | 4.269
C-H: CSCNC(=O)C(N)[C](C)C + [H] | 4.186
C-H: [CH2]SCNC(=O)C(N)C(C)C + [H] | 4.088
C-H: CS[CH]NC(=O)C(N)C(C)C + [H] | 4.053
C-N: [CH2]SC + CC(C)C(N)C([NH])=O | 3.955
C-C: C[CH]C(N)C(=O)NCSC + [CH3] | 3.854
C-H: CSCNC(=O)[C](N)C(C)C + [H] | 3.759
C-C: CSCN[C]=O + CC(C)[CH]N | 3.619
C-N: CSCNC(=O)[CH]C(C)C + [NH2] | 3.583
C-S: [CH3] + CC(C)C(N)C(=O)NC[S] | 3.254
C-C: CSCNC(=O)[CH]N + C[CH]C | 3.108
C-S: C[S] + [CH2]NC(=O)C(N)C(C)C | 2.905

**CSCNC(=O)C(N)C(F)(F)F**

C-F: CSCNC(=O)C(N)[C](F)F + [F] | 5.453
N-H: CSC[N]C(=O)C(N)C(F)(F)F + [H] | 4.702
N-H: CSCNC(=O)C([NH])C(F)(F)F + [H] | 4.458
C-N: CSC[NH] + NC([C]=O)C(F)(F)F | 4.322
C-H: [CH2]SCNC(=O)C(N)C(F)(F)F + [H] | 4.099
C-N: [CH2]SC + [NH]C(=O)C(N)C(F)(F)F | 3.981
C-H: CS[CH]NC(=O)C(N)C(F)(F)F + [H] | 3.970
C-H: CSCNC(=O)[C](N)C(F)(F)F + [H] | 3.832
C-N: CSCNC(=O)[CH]C(F)(F)F + [NH2] | 3.758
C-C: CSCNC(=O)[CH]N + F[C](F)F | 3.461
C-C: CSCN[C]=O + N[CH]C(F)(F)F | 3.415
C-S: [CH3] + NC(C(=O)NC[S])C(F)(F)F | 3.274
C-S: C[S] + [CH2]NC(=O)C(N)C(F)(F)F | 2.921

**CSCNC(=O)C(N)C(N)=O**

N-H: CSCNC(=O)C(N)C([NH])=O + [H] | 4.952
N-H: CSC[N]C(=O)C(N)C(N)=O + [H] | 4.860
C-N: CSCNC(=O)C(N)[C]=O + [NH2] | 4.612
C-N: CSC[NH] + NC(=O)C(N)[C]=O | 4.549
N-H: CSCNC(=O)C([NH])C(N)=O + [H] | 4.405
C-H: [CH2]SCNC(=O)C(N)C(N)=O + [H] | 4.106
C-N: [CH2]SC + [NH]C(=O)C(N)C(N)=O | 3.976
C-H: CS[CH]NC(=O)C(N)C(N)=O + [H] | 3.964
C-N: CSCNC(=O)[CH]C(N)=O + [NH2] | 3.667
C-H: CSCNC(=O)[C](N)C(N)=O + [H] | 3.462
C-C: CSCN[C]=O + N[CH]C(N)=O | 3.316
C-C: CSCNC(=O)[CH]N + N[C]=O | 3.278
C-S: [CH3] + NC(=O)C(N)C(=O)NC[S] | 3.266
C-S: C[S] + [CH2]NC(=O)C(N)C(N)=O | 2.900

**CSCNC(=O)C(N)C1CO1**

N-H: CSC[N]C(=O)C(N)C1CO1 + [H] | 4.771
C-H: CSCNC(=O)C(N)[C]1CO1 + [H] | 4.545
C-H: CSCNC(=O)C(N)C1[CH]O1 + [H] | 4.540
N-H: CSCNC(=O)C([NH])C1CO1 + [H] | 4.428
C-N: CSC[NH] + NC([C]=O)C1CO1 | 4.322
C-H: [CH2]SCNC(=O)C(N)C1CO1 + [H] | 4.125
C-N: [CH2]SC + [NH]C(=O)C(N)C1CO1 | 4.036
C-H: CS[CH]NC(=O)C(N)C1CO1 + [H] | 3.981
C-H: CSCNC(=O)[C](N)C1CO1 + [H] | 3.642
C-N: CSCNC(=O)[CH]C1CO1 + [NH2] | 3.588
C-C: CSCNC(=O)[CH]N + [CH]1CO1 | 3.500
C-C: CSCN[C]=O + N[CH]C1CO1 | 3.480
C-S: [CH3] + NC(C(=O)NC[S])C1CO1 | 3.265
C-S: C[S] + [CH2]NC(=O)C(N)C1CO1 | 2.925

**CSCNC(=O)C(N)CF**

C-F: [CH2]C(N)C(=O)NCSC + [F] | 4.934
N-H: CSC[N]C(=O)C(N)CF + [H] | 4.809
N-H: CSCNC(=O)C([NH])CF + [H] | 4.399
C-H: CSCNC(=O)C(N)[CH]F + [H] | 4.368
C-N: CSC[NH] + NC([C]=O)CF | 4.321
C-H: [CH2]SCNC(=O)C(N)CF + [H] | 4.106
C-N: [CH2]SC + [NH]C(=O)C(N)CF | 4.022
C-H: CS[CH]NC(=O)C(N)CF + [H] | 3.979
C-H: CSCNC(=O)[C](N)CF + [H] | 3.747
C-N: CSCNC(=O)[CH]CF + [NH2] | 3.694
C-C: CSCN[C]=O + N[CH]CF | 3.549
C-C: CSCNC(=O)[CH]N + [CH2]F | 3.300
C-S: [CH3] + NC(CF)C(=O)NC[S] | 3.280
C-S: C[S] + [CH2]NC(=O)C(N)CF | 2.924

**CSCNC(=O)C(N)CO**

N-H: CSC[N]C(=O)C(N)CO + [H] | 4.739
O-H: CSCNC(=O)C(N)C[O] + [H] | 4.639
N-H: CSCNC(=O)C([NH])CO + [H] | 4.389
C-N: CSC[NH] + NC([C]=O)CO | 4.329
C-O: [CH2]C(N)C(=O)NCSC + [OH] | 4.219
C-H: CSCNC(=O)C(N)[CH]O + [H] | 4.157
C-H: [CH2]SCNC(=O)C(N)CO + [H] | 4.090
C-H: CS[CH]NC(=O)C(N)CO + [H] | 4.003
C-N: [CH2]SC + [NH]C(=O)C(N)CO | 4.000
C-H: CSCNC(=O)[C](N)CO + [H] | 3.766
C-C: CSCN[C]=O + N[CH]CO | 3.681
C-N: CSCNC(=O)[CH]CO + [NH2] | 3.665
C-S: [CH3] + NC(CO)C(=O)NC[S] | 3.258
C-C: CSCNC(=O)[CH]N + [CH2]O | 3.168
C-S: C[S] + [CH2]NC(=O)C(N)CO | 2.893